# Conformers, calculated (gas phase, atoms numbered as in the SMILES, hydrogens last, from a machine-learned potential, ±0.004 eV)

## C[S@@](=O)[C@H]1CCC=C[C@H]1C(=O)O

conformer: shape | ΔE (eV)
1: C1-S2-C4-C5 86°; C8-C9-C10-O11 107°; C9-C10-O12-H24 179° | 0.000
2: C1-S2-C4-C5 86°; C8-C9-C10-O11 24°; C9-C10-O12-H24 -10°; hydrogen bond O12-H···O3 1.83 Å | 0.010
3: C1-S2-C4-C5 150°; C8-C9-C10-O11 -131°; C9-C10-O12-H24 17°; hydrogen bond O12-H···O3 1.70 Å | 0.042
4: C1-S2-C4-C5 -177°; C8-C9-C10-O11 -122°; C9-C10-O12-H24 174° | 0.065
5: C1-S2-C4-C5 -180°; C8-C9-C10-O11 48°; C9-C10-O12-H24 -175° | 0.078

## C[S@@](=O)[C@@H]1CCC=C[C@H]1C(C)(C)C

1: C1-S2-C4-C5 -71°; C8-C9-C10-C11 -177° | 0.000
2: C1-S2-C4-C5 -71°; C8-C9-C10-C11 72° | 0.018
3: C1-S2-C4-C5 69°; C8-C9-C10-C11 -54° | 0.032

## C[S@@](=O)[C@H]1CCC=C[C@@H]1C(C)(C)C

1: C1-S2-C4-C5 68°; C8-C9-C10-C11 49° | 0.000
2: C1-S2-C4-C5 158°; C8-C9-C10-C11 49° | 0.037
3: C1-S2-C4-C5 -70°; C8-C9-C10-C11 167° | 0.041
4: C1-S2-C4-C5 -56°; C8-C9-C10-C11 176° | 0.082
5: C1-S2-C4-C5 64°; C8-C9-C10-C11 53° | 0.083

## C[S@@](=O)[C@H]1CCC=C[C@H]1C(C)(C)C

1: C1-S2-C4-C5 49°; C8-C9-C10-C11 50° | 0.000
2: C1-S2-C4-C5 -66°; C8-C9-C10-C11 53° | 0.053
3: C1-S2-C4-C5 174°; C8-C9-C10-C11 -158° | 0.121

## C[S@@](=O)[C@H]1CCC=C[C@H]1CCO

1: C1-S2-C4-C5 58°; C8-C9-C10-C11 -167°; C9-C10-C11-O12 -60°; C10-C11-O12-H28 -41°; hydrogen bond O12-H···O3 1.84 Å | 0.000
2: C1-S2-C4-C5 168°; C8-C9-C10-C11 -122°; C9-C10-C11-O12 -58°; C10-C11-O12-H28 -43°; hydrogen bond O12-H···O3 1.85 Å | 0.035
3: C1-S2-C4-C5 81°; C8-C9-C10-C11 -103°; C9-C10-C11-O12 -77°; C10-C11-O12-H28 30°; hydrogen bond O12-H···O3 1.92 Å | 0.073
4: C1-S2-C4-C5 177°; C8-C9-C10-C11 58°; C9-C10-C11-O12 72°; C10-C11-O12-H28 26°; hydrogen bond O12-H···O3 1.84 Å | 0.076
5: C1-S2-C4-C5 77°; C8-C9-C10-C11 -61°; C9-C10-C11-O12 -176°; C10-C11-O12-H28 62° | 0.147

## C[S@@](=O)[C@@H]1CCC=C[C@@H]1[N+](=O)[O-]

1: C1-S2-C4-C5 -170°; C8-C9-N10-O11 135° | 0.000
2: C1-S2-C4-C5 -149°; C8-C9-N10-O11 156° | 0.014
3: C1-S2-C4-C5 -113°; C8-C9-N10-O11 34° | 0.029
4: C1-S2-C4-C5 64°; C8-C9-N10-O11 113° | 0.088
5: C1-S2-C4-C5 -77°; C8-C9-N10-O11 -41° | 0.132